Proton affinities (calculated, isolated molecules, 298.15 K, ±0.019 eV):

OBCC1CO1:

| ion formed | atom | proton affinity (eV) |
| --- | --- | --- |
| OBCC1C[OH+]1 | O | 8.561 |
| [OH2+]BCC1CO1 | O | 7.453 |

OCBC1CCC1:

| ion formed | atom | proton affinity (eV) |
| --- | --- | --- |
| [OH2+]CBC1CCC1 | O | 8.343 |

OCCBC1CCC1:

| ion formed | atom | proton affinity (eV) |
| --- | --- | --- |
| [OH2+]CCBC1CCC1 | O | 8.318 |

OCCBCC1CCC1:

| ion formed | atom | proton affinity (eV) |
| --- | --- | --- |
| [OH2+]CCBCC1CCC1 | O | 8.301 |

OCCBCCl:

| ion formed | atom | proton affinity (eV) |
| --- | --- | --- |
| [OH2+]CCBCCl | O | 8.429 |

OCCCBC(F)F:

| ion formed | atom | proton affinity (eV) |
| --- | --- | --- |
| [OH2+]CCCBC(F)F | O | 8.469 |

SBCC1CC1:

| ion formed | atom | proton affinity (eV) |
| --- | --- | --- |
| [SH2+]BCC1CC1 | S | 7.814 |